Conformers (computed, isolated molecules, atoms numbered as in the SMILES, hydrogens last, ±0.1 kcal/mol):

NCC/C(=N\O)OC(F)(F)F:

conformer	shape	energy above the lowest (kcal/mol)
1	H12-N1-C2-C3 -54°; N1-C2-C3-C4 -60°; C2-C3-C4-N5 104°; C4-N5-O6-H18 177°; C3-C4-O7-C8 174°	0.00
2	H12-N1-C2-C3 62°; N1-C2-C3-C4 55°; C2-C3-C4-N5 -115°; C4-N5-O6-H18 179°; C3-C4-O7-C8 -175°	0.49
3	H12-N1-C2-C3 59°; N1-C2-C3-C4 180°; C2-C3-C4-N5 87°; C4-N5-O6-H18 179°; C3-C4-O7-C8 174°	0.61
4	H12-N1-C2-C3 -173°; N1-C2-C3-C4 57°; C2-C3-C4-N5 78°; C4-N5-O6-H18 179°; C3-C4-O7-C8 176°	0.73
5	H12-N1-C2-C3 -74°; N1-C2-C3-C4 78°; C2-C3-C4-N5 157°; C4-N5-O6-H18 -178°; C3-C4-O7-C8 178°	1.34

18
NCC/C(=N\O)OC(F)(F)F conformer 1, 0.00 kcal/mol
N -2.1643 -0.9484 0.0205
C -1.8363 0.3857 -0.4522
C -0.4745 0.5254 -1.1529
C 0.6384 0.1516 -0.2418
N 1.3369 -0.9069 -0.2048
O 0.9567 -1.7966 -1.2223
O 0.8608 1.1281 0.7064
C 1.7615 0.9313 1.7084
F 2.9985 0.7851 1.2611
F 1.4582 -0.1139 2.4646
F 1.7170 2.0167 2.4628
H -2.0855 -1.6203 -0.7316
H -1.5143 -1.2442 0.7371
H -2.6081 0.7043 -1.1518
H -1.8760 1.0675 0.3966
H -0.4340 -0.1177 -2.0280
H -0.3254 1.5593 -1.4677
H 1.5907 -2.5071 -1.1046

18
NCC/C(=N\O)OC(F)(F)F conformer 2, 0.49 kcal/mol
N 0.1204 1.3366 -1.6777
C -0.3046 -0.0468 -1.8461
C 0.4257 -0.9295 -0.8395
C 0.2342 -0.4457 0.5551
N 1.0804 0.0168 1.3767
O 2.3625 0.0697 0.8063
O -1.0836 -0.5535 0.9439
C -1.4926 -0.0690 2.1476
F -1.2613 1.2258 2.2846
F -2.8012 -0.2666 2.1983
F -0.9391 -0.7083 3.1681
H 1.1101 1.4314 -1.8647
H -0.3669 1.9454 -2.3196
H -0.1253 -0.4552 -2.8460
H -1.3765 -0.0958 -1.6590
H 1.4921 -0.9451 -1.0486
H 0.0486 -1.9507 -0.9051
H 2.8771 0.4404 1.5258

18
NCC/C(=N\O)OC(F)(F)F conformer 3, 0.61 kcal/mol
N -2.3169 1.7081 1.0702
C -1.4838 0.8468 0.2493
C -0.0526 0.6493 0.7739
C 0.7261 -0.2510 -0.1176
N 1.3988 0.0452 -1.1522
O 1.3549 1.4313 -1.3769
O 0.6200 -1.5715 0.2608
C 1.1687 -2.5575 -0.5028
F 0.8742 -3.6969 0.1009
F 0.6648 -2.5913 -1.7268
F 2.4859 -2.4605 -0.5897
H -1.9049 2.6276 1.1560
H -2.4074 1.3349 2.0056
H -1.9724 -0.1239 0.1659
H -1.4342 1.2680 -0.7540
H -0.0800 0.2097 1.7703
H 0.4531 1.6115 0.8243
H 1.9057 1.5202 -2.1573

18
NCC/C(=N\O)OC(F)(F)F conformer 4, 0.73 kcal/mol
N 0.5085 1.3726 1.5806
C 0.1626 1.8790 0.2578
C 0.5570 0.8617 -0.8094
C -0.0900 -0.4606 -0.5759
N -1.2858 -0.8020 -0.8272
O -1.9870 0.2804 -1.3899
O 0.7706 -1.3810 -0.0266
C 0.3242 -2.6167 0.3285
F -0.0935 -3.3247 -0.7120
F 1.3613 -3.2426 0.8632
F -0.6459 -2.5742 1.2259
H 0.1457 1.9802 2.3012
H 1.5123 1.3362 1.7012
H -0.9154 2.0230 0.2230
H 0.6336 2.8352 0.0070
H 1.6365 0.7146 -0.8102
H 0.2545 1.2280 -1.7890
H -2.8492 -0.1092 -1.5481

NCC/C(=N/O)c1ccc(C(F)(F)F)cc1:

conformer	shape	energy above the lowest (kcal/mol)
1	H17-N1-C2-C3 -179°; N1-C2-C3-C4 -54°; C2-C3-C4-N5 122°; C4-N5-O6-H23 -179°; C3-C4-C7-C8 -63°	0.00
2	H17-N1-C2-C3 61°; N1-C2-C3-C4 -61°; C2-C3-C4-N5 113°; C4-N5-O6-H23 -177°; C3-C4-C7-C8 126°	0.12
3	H17-N1-C2-C3 -58°; N1-C2-C3-C4 -64°; C2-C3-C4-N5 110°; C4-N5-O6-H23 -176°; C3-C4-C7-C8 -52°	0.13
4	H17-N1-C2-C3 55°; N1-C2-C3-C4 61°; C2-C3-C4-N5 -115°; C4-N5-O6-H23 176°; C3-C4-C7-C8 52°	0.15
5	H17-N1-C2-C3 -76°; N1-C2-C3-C4 58°; C2-C3-C4-N5 55°; C4-N5-O6-H23 178°; C3-C4-C7-C8 -130°	0.70

NCC/C(CC(=O)O)=N\O:

conformer	shape	energy above the lowest (kcal/mol)
1	H11-N1-C2-C3 72°; N1-C2-C3-C4 62°; C2-C3-C4-C5 -99°; C3-C4-C5-C6 120°; C4-C5-C6-O7 127°; hydrogen bond O8-H···N1 1.81 Å	0.00
2	H11-N1-C2-C3 169°; N1-C2-C3-C4 -66°; C2-C3-C4-C5 95°; C3-C4-C5-C6 65°; C4-C5-C6-O7 -1°	0.19
3	H11-N1-C2-C3 86°; N1-C2-C3-C4 -47°; C2-C3-C4-C5 -95°; C3-C4-C5-C6 77°; C4-C5-C6-O7 5°; hydrogen bond O10-H···N1 1.88 Å	0.99
4	H11-N1-C2-C3 -149°; N1-C2-C3-C4 -57°; C2-C3-C4-C5 82°; C3-C4-C5-C6 34°; C4-C5-C6-O7 104°; hydrogen bond O8-H···N1 1.82 Å	1.18
5	H11-N1-C2-C3 -60°; N1-C2-C3-C4 180°; C2-C3-C4-C5 95°; C3-C4-C5-C6 68°; C4-C5-C6-O7 0°	1.23

NCC/C([SiH3])=N/O:

conformer	shape	energy above the lowest (kcal/mol)
1	H8-N1-C2-C3 60°; N1-C2-C3-C4 65°; C2-C3-C4-Si5 73°; C4-N6-O7-H17 177°	0.00
2	H8-N1-C2-C3 -54°; N1-C2-C3-C4 69°; C2-C3-C4-Si5 71°; C4-N6-O7-H17 179°	0.48
3	H8-N1-C2-C3 58°; N1-C2-C3-C4 67°; C2-C3-C4-Si5 -178°; C4-N6-O7-H17 -180°	0.57
4	H8-N1-C2-C3 -59°; N1-C2-C3-C4 177°; C2-C3-C4-Si5 -71°; C4-N6-O7-H17 -179°	0.66
5	H8-N1-C2-C3 -175°; N1-C2-C3-C4 -176°; C2-C3-C4-Si5 71°; C4-N6-O7-H17 180°	0.83

17
NCC/C([SiH3])=N/O conformer 1, 0.00 kcal/mol
N 0.4350 1.8714 1.3845
C 0.5744 1.7105 -0.0545
C 1.0982 0.3422 -0.5157
C 0.1280 -0.7531 -0.1823
Si -1.4905 -0.9862 -1.1287
N 0.4352 -1.5006 0.8124
O -0.5874 -2.4423 1.0499
H 1.3335 1.7481 1.8338
H -0.1653 1.1489 1.7613
H -0.3971 1.9028 -0.5143
H 1.2475 2.4857 -0.4198
H 1.2600 0.3680 -1.5960
H 2.0538 0.1339 -0.0322
H -1.4696 -0.0096 -2.2361
H -2.6464 -0.7085 -0.2597
H -1.5724 -2.3481 -1.6782
H -0.2368 -2.9633 1.7755

17
NCC/C([SiH3])=N/O conformer 2, 0.48 kcal/mol
N 0.7878 1.8893 1.0854
C 0.7949 0.4960 1.5166
C -0.5396 -0.1577 1.1718
C -0.6939 -0.3271 -0.3138
Si 0.3216 -1.5817 -1.2971
N -1.5366 0.4467 -0.8908
O -1.5453 0.2084 -2.2803
H 0.5427 1.9535 0.1054
H 1.7047 2.3006 1.1903
H 0.9300 0.4738 2.5978
H 1.6080 -0.0982 1.0792
H -1.3524 0.4616 1.5505
H -0.5902 -1.1368 1.6514
H 1.1220 -2.3392 -0.3142
H 1.2283 -0.8988 -2.2353
H -0.5657 -2.5069 -2.0187
H -2.2162 0.8166 -2.5984

17
NCC/C([SiH3])=N/O conformer 3, 0.57 kcal/mol
N 2.4502 -0.5070 0.5783
C 1.2588 -0.6221 1.4074
C 0.1012 0.3077 1.0501
C -0.5649 0.0403 -0.2747
Si -1.9722 1.1347 -0.9020
N -0.1493 -0.9617 -0.9538
O -0.8907 -1.0843 -2.1463
H 2.8087 0.4386 0.6048
H 2.2119 -0.7107 -0.3829
H 0.9168 -1.6551 1.3613
H 1.5460 -0.4274 2.4410
H -0.6689 0.2523 1.8268
H 0.4465 1.3469 1.0570
H -2.1474 2.1990 0.1066
H -3.2197 0.3613 -1.0129
H -1.6235 1.7437 -2.1955
H -0.5034 -1.8561 -2.5652

17
NCC/C([SiH3])=N/O conformer 4, 0.66 kcal/mol
N -2.3191 1.5062 1.0372
C -1.3682 0.4479 0.7293
C -0.4336 0.7339 -0.4507
C 0.5648 -0.3709 -0.6460
Si 1.9957 -0.6644 0.5510
N 0.3766 -1.1281 -1.6621
O 1.3530 -2.1427 -1.7023
H -1.8317 2.3646 1.2585
H -2.8998 1.7020 0.2324
H -0.7785 0.2553 1.6277
H -1.9275 -0.4647 0.5214
H 0.0945 1.6724 -0.2620
H -1.0184 0.8528 -1.3643
H 1.8468 -1.9561 1.2409
H 1.9379 0.4270 1.5451
H 3.2827 -0.6043 -0.1595
H 1.1247 -2.6307 -2.4966

NCC/C=N/O:

conformer	shape	energy above the lowest (kcal/mol)
1	H7-N1-C2-C3 -171°; N1-C2-C3-C4 -68°; C2-C3-C4-N5 -2°; C4-N5-O6-H14 179°	0.00
2	H7-N1-C2-C3 62°; N1-C2-C3-C4 65°; C2-C3-C4-N5 -108°; C4-N5-O6-H14 179°	0.31
3	H7-N1-C2-C3 -55°; N1-C2-C3-C4 70°; C2-C3-C4-N5 -112°; C4-N5-O6-H14 180°	0.70
4	H7-N1-C2-C3 -171°; N1-C2-C3-C4 64°; C2-C3-C4-N5 121°; C4-N5-O6-H14 180°	0.70
5	H7-N1-C2-C3 60°; N1-C2-C3-C4 178°; C2-C3-C4-N5 115°; C4-N5-O6-H14 -179°	0.97

14
NCC/C=N/O conformer 1, 0.00 kcal/mol
N 1.5327 -0.3662 -0.9685
C 0.7095 0.8310 -0.8190
C 0.2293 0.9749 0.6146
C -0.7456 -0.0668 1.0586
N -1.1552 -0.9641 0.2551
O -2.0716 -1.8175 0.8937
H 1.9676 -0.3745 -1.8806
H 0.9380 -1.1830 -0.9187
H 1.3291 1.6952 -1.0565
H -0.1558 0.8519 -1.4899
H -0.2424 1.9520 0.7505
H 1.0907 0.9471 1.2857
H -1.1141 -0.0531 2.0822
H -2.3123 -2.4267 0.1930

14
NCC/C=N/O conformer 2, 0.31 kcal/mol
N 0.8657 -0.7163 -1.6259
C -0.4674 -0.1589 -1.4574
C -1.0314 -0.2202 -0.0306
C -0.2381 0.6260 0.9031
N 0.5225 0.0804 1.7670
O 1.2090 1.0584 2.5066
H 0.8613 -1.7012 -1.3940
H 1.5124 -0.2806 -0.9806
H -1.1435 -0.6890 -2.1276
H -0.4470 0.8793 -1.7931
H -2.0661 0.1301 -0.0400
H -1.0237 -1.2496 0.3275
H -0.2753 1.7112 0.8228
H 1.7216 0.5304 3.1222

14
NCC/C=N/O conformer 3, 0.70 kcal/mol
N 0.8110 1.5378 -0.7381
C -0.4494 1.4342 -0.0122
C -1.0536 0.0503 -0.2297
C -0.2492 -0.9991 0.4602
N 0.4058 -1.8546 -0.2185
O 1.1144 -2.7191 0.6336
H 1.4374 0.7919 -0.4629
H 1.2767 2.4098 -0.5292
H -0.3550 1.6138 1.0665
H -1.1329 2.1863 -0.4051
H -1.0921 -0.1678 -1.2956
H -2.0694 0.0370 0.1690
H -0.1942 -1.0131 1.5479
H 1.5505 -3.3074 0.0142

14
NCC/C=N/O conformer 4, 0.70 kcal/mol
N -1.9742 -0.1095 -0.4623
C -1.1158 -0.5986 0.6152
C 0.2964 -0.8392 0.0930
C 0.9451 0.4210 -0.3714
N 2.0383 0.7867 0.1689
O 2.4811 2.0001 -0.3874
H -2.8658 0.1938 -0.0967
H -2.1687 -0.8549 -1.1183
H -1.0832 0.1652 1.3920
H -1.4813 -1.5198 1.0807
H 0.2460 -1.5468 -0.7397
H 0.9150 -1.2868 0.8698
H 0.4747 1.0248 -1.1415
H 3.2923 2.1641 0.0977

Nc1ccc(/C(CB(O)O)=N\O)cc1:

conformer	shape	energy above the lowest (kcal/mol)
1	H15-N1-C2-C3 158°; C4-C5-C6-C7 143°; C5-C6-C7-B8 -162°; C6-C7-B8-O9 169°; C7-B8-O9-H21 179°; hydrogen bond O10-H···N11 1.89 Å	0.00
2	H15-N1-C2-C3 26°; C4-C5-C6-C7 148°; C5-C6-C7-B8 103°; C6-C7-B8-O9 42°; C7-B8-O9-H21 -2°; hydrogen bond O9-H···N11 2.19 Å	1.22
3	H15-N1-C2-C3 -25°; C4-C5-C6-C7 -131°; C5-C6-C7-B8 61°; C6-C7-B8-O9 -25°; C7-B8-O9-H21 -1°	2.36